# Conformers, computed (gas phase, atoms numbered as in the SMILES, hydrogens last, ±0.004 eV)

## CC[C@@H]1CC[C@H](CC(C)=O)C1=O

| conformer | shape | ΔE (eV) |
| --- | --- | --- |
| 1 | C1-C2-C3-C4 -73°; C5-C6-C7-C8 -66°; C6-C7-C8-C9 -175° | 0.000 |
| 2 | C1-C2-C3-C4 177°; C5-C6-C7-C8 -64°; C6-C7-C8-C9 175° | 0.003 |
| 3 | C1-C2-C3-C4 -175°; C5-C6-C7-C8 74°; C6-C7-C8-C9 -177° | 0.033 |
| 4 | C1-C2-C3-C4 -66°; C5-C6-C7-C8 75°; C6-C7-C8-C9 -179° | 0.037 |
| 5 | C1-C2-C3-C4 58°; C5-C6-C7-C8 74°; C6-C7-C8-C9 -174° | 0.050 |

## CC(C)(C)c1cc(C=O)on1

| conformer | shape | ΔE (eV) |
| --- | --- | --- |
| 1 | C1-C2-C5-C6 -180°; C6-C7-C8-O9 0° | 0.000 |
| 2 | C1-C2-C5-C6 0°; C6-C7-C8-O9 0° | 0.026 |
| 3 | C1-C2-C5-C6 0°; C6-C7-C8-O9 180° | 0.089 |

## C#CCC(=O)O/N=C\C(F)(F)F

| conformer | shape | ΔE (eV) |
| --- | --- | --- |
| 1 | C2-C3-C4-O5 -4°; C3-C4-O6-N7 179°; C4-O6-N7-C8 178°; N7-C8-C9-F10 -179° | 0.000 |
| 2 | C2-C3-C4-O5 128°; C3-C4-O6-N7 -180°; C4-O6-N7-C8 -179°; N7-C8-C9-F10 -61° | 0.007 |
| 3 | C2-C3-C4-O5 110°; C3-C4-O6-N7 -6°; C4-O6-N7-C8 176°; N7-C8-C9-F10 180° | 0.042 |
| 4 | C2-C3-C4-O5 0°; C3-C4-O6-N7 1°; C4-O6-N7-C8 179°; N7-C8-C9-F10 180° | 0.044 |

16
C#CCC(=O)O/N=C\C(F)(F)F conformer 1, 0.000 eV
C 3.013 -0.518 -3.111
C 2.175 -0.140 -2.336
C 1.162 0.327 -1.402
C 0.553 -0.794 -0.587
O 0.752 -1.959 -0.670
O -0.319 -0.198 0.310
N -0.967 -1.136 1.115
C -1.733 -0.555 1.948
C -1.946 0.935 2.090
F -2.814 1.155 3.081
F -0.820 1.577 2.390
F -2.450 1.476 0.983
H 3.751 -0.861 -3.792
H 0.350 0.831 -1.927
H 1.578 1.058 -0.708
H -2.284 -1.199 2.617

16
C#CCC(=O)O/N=C\C(F)(F)F conformer 2, 0.007 eV
C 1.423 2.454 1.133
C 0.318 2.277 0.690
C -1.027 2.055 0.170
C -1.544 0.657 0.434
O -2.584 0.377 0.938
O -0.623 -0.249 -0.041
N -1.032 -1.570 0.156
C -0.147 -2.375 -0.275
C 1.174 -2.010 -0.913
F 1.011 -1.305 -2.030
F 1.952 -1.314 -0.091
F 1.822 -3.134 -1.234
H 2.400 2.606 1.520
H -1.035 2.213 -0.910
H -1.738 2.744 0.620
H -0.370 -3.427 -0.169

16
C#CCC(=O)O/N=C\C(F)(F)F conformer 3, 0.042 eV
C -0.216 -1.113 -2.914
C -0.967 -0.950 -1.988
C -1.893 -0.718 -0.883
C -1.621 0.605 -0.197
O -2.332 1.558 -0.244
O -0.451 0.726 0.527
N 0.259 -0.469 0.635
C 1.366 -0.292 1.236
C 1.900 1.018 1.769
F 3.091 0.794 2.335
F 2.071 1.916 0.805
F 1.104 1.540 2.695
H 0.445 -1.262 -3.732
H -1.820 -1.531 -0.164
H -2.913 -0.652 -1.252
H 1.979 -1.171 1.372

16
C#CCC(=O)O/N=C\C(F)(F)F conformer 4, 0.044 eV
C 3.004 0.934 2.982
C 2.162 0.498 2.242
C 1.143 -0.064 1.366
C 0.700 0.926 0.312
O 1.090 2.038 0.170
O -0.264 0.482 -0.583
N -0.691 -0.821 -0.345
C -1.580 -1.176 -1.183
C -2.137 -0.338 -2.312
F -3.045 -1.065 -2.972
F -2.740 0.758 -1.868
F -1.196 0.019 -3.178
H 3.745 1.326 3.632
H 1.509 -0.962 0.870
H 0.271 -0.379 1.938
H -1.971 -2.176 -1.069